Bond strengths, calculated (isolated molecules, 298.15 K, from a machine-learned potential, ±2 kJ/mol)

NC(=O)CC#CCC1CC1:

| bond | radicals formed | bond dissociation enthalpy (kJ/mol) |
| --- | --- | --- |
| C-C | N[C]=O + [CH2]C#CCC1CC1 | 322 |
| C-H | NC(=O)[CH]C#CCC1CC1 + hydrogen atom ([H]) | 358 |
| C-H | NC(=O)CC#C[CH]C1CC1 + hydrogen atom ([H]) | 362 |
| C-C | [CH2]C#CCC(N)=O + [CH]1CC1 | 368 |
| C-N | amino radical ([NH2]) + O=[C]CC#CCC1CC1 | 423 |
| C-H | NC(=O)CC#CC[C]1CC1 + hydrogen atom ([H]) | 449 |
| C-H | NC(=O)CC#CCC1[CH]C1 + hydrogen atom ([H]) | 453 |
| N-H | [NH]C(=O)CC#CCC1CC1 + hydrogen atom ([H]) | 478 |
| C-C | [CH2]C(N)=O + [C]#CCC1CC1 | 511 |
| C-C | [C]#CCC(N)=O + [CH2]C1CC1 | 513 |

Cc1ncc(NC(=O)NCc2cnsn2)cc1C#N:

| bond | radicals formed | bond dissociation enthalpy (kJ/mol) |
| --- | --- | --- |
| C-N | Cc1ncc(NC([NH])=O)cc1C#N + [CH2]c1cnsn1 | 335 |
| C-H | Cc1ncc(NC(=O)N[CH]c2cnsn2)cc1C#N + hydrogen atom ([H]) | 339 |
| C-N | Cc1ncc([NH])cc1C#N + O=[C]NCc1cnsn1 | 347 |
| C-H | [CH2]c1ncc(NC(=O)NCc2cnsn2)cc1C#N + hydrogen atom ([H]) | 375 |
| N-H | Cc1ncc([N]C(=O)NCc2cnsn2)cc1C#N + hydrogen atom ([H]) | 389 |
| C-N | Cc1ncc(N[C]=O)cc1C#N + [NH]Cc1cnsn1 | 400 |
| C-C | [CH2]NC(=O)Nc1cnc(C)c(C#N)c1 + [c]1cnsn1 | 415 |
| N-H | Cc1ncc(NC(=O)[N]Cc2cnsn2)cc1C#N + hydrogen atom ([H]) | 432 |
| C-C | methyl radical ([CH3]) + N#Cc1[c]ncc(NC(=O)NCc2cnsn2)c1 | 432 |
| C-H | Cc1n[c]c(NC(=O)NCc2cnsn2)cc1C#N + hydrogen atom ([H]) | 444 |
| C-N | Cc1nc[c]cc1C#N + [NH]C(=O)NCc1cnsn1 | 444 |
| C-H | Cc1ncc(NC(=O)NCc2[c]nsn2)cc1C#N + hydrogen atom ([H]) | 475 |
| C-H | Cc1ncc(NC(=O)NCc2cnsn2)[c]c1C#N + hydrogen atom ([H]) | 480 |
| C-C | Cc1[c]cc(NC(=O)NCc2cnsn2)cn1 + [C]#N | 557 |